Bond strengths of CCCCC(C)OC (computed, gas phase, 298.15 K, from a machine-learned potential, ±1.9 kJ/mol)

bond: radicals formed; bond dissociation enthalpy (kJ/mol)
C-C: [CH3] + [CH2]CCC(C)OC; 373.8
C-C: [CH2]C + [CH2]CC(C)OC; 370.0
C-C: [CH2]CC + [CH2]C(C)OC; 377.1
C-C: [CH2]CCC + C[CH]OC; 356.1
C-C: CCCC[CH]OC + [CH3]; 360.3
C-O: C[CH]CCCC + C[O]; 360.6
C-O: CCCCC(C)[O] + [CH3]; 350.6
C-H: [CH2]CCCC(C)OC + [H]; 424.3
C-H: C[CH]CCC(C)OC + [H]; 413.3
C-H: CC[CH]CC(C)OC + [H]; 414.4
C-H: CCC[CH]C(C)OC + [H]; 414.6
C-H: CCCC[C](C)OC + [H]; 398.2
C-H: [CH2]C(CCCC)OC + [H]; 426.3
C-H: [CH2]OC(C)CCCC + [H]; 397.8